Reaction enthalpies from bond strengths, calculated (isolated molecules, 298.15 K, bond dissociation enthalpies in kcal/mol, from a machine-learned potential, ±0.5 kcal/mol):

CN=C(C)Br + F -> CN=C(C)F + Br
Broken: C-Br in CN=C(C)Br 73.0, F-H in F 136.3
Formed: C-F in CN=C(C)F 119.8, Br-H in Br 87.2
ΔH = 209.3 - 207.0 = 2.3 kcal/mol

CN=C(C)C(C)(C)C + OO -> CO + CC(=NO)C(C)(C)C
Broken: C-N in CN=C(C)C(C)(C)C 71.5, O-O in OO 50.1
Formed: C-O in CO 91.8, N-O in CC(=NO)C(C)(C)C 61.6
ΔH = 121.6 - 153.4 = -31.8 kcal/mol

CN=C(C)C(F)(F)F + N -> CN=C(C)N + FC(F)F
Broken: C-C in CN=C(C)C(F)(F)F 91.5, N-H in N 107.2
Formed: C-N in CN=C(C)N 95.1, C-H in FC(F)F 106.6
ΔH = 198.7 - 201.7 = -3.0 kcal/mol

CN=C(C)C(N)=O + [H][H] -> NC=O + CC=NC
Broken: C-C in CN=C(C)C(N)=O 86.4, H-H in [H][H] 104.1
Formed: C-H in NC=O 93.8, C-H in CC=NC 96.8
ΔH = 190.5 - 190.6 = -0.1 kcal/mol

CN=C(C)C1CCC1 + Br -> BrC1CCC1 + CC=NC
Broken: C-C in CN=C(C)C1CCC1 87.4, Br-H in Br 87.2
Formed: C-Br in BrC1CCC1 73.0, C-H in CC=NC 96.8
ΔH = 174.6 - 169.8 = 4.8 kcal/mol

CN=C(C)C=O + OO -> CN=C(C=O)CO + O
Broken: C-H in CN=C(C)C=O 91.9, O-O in OO 50.1
Formed: C-O in CN=C(C=O)CO 81.8, H-O in O 118.6
ΔH = 142.0 - 200.4 = -58.4 kcal/mol

CN=C(C)CC#N + CCl -> CN=C(C)C + N#CCCl
Broken: C-C in CN=C(C)CC#N 79.1, C-Cl in CCl 83.6
Formed: C-C in CN=C(C)C 86.9, C-Cl in N#CCCl 71.1
ΔH = 162.7 - 158.0 = 4.7 kcal/mol